Calculated positions (Å), relaxed positions (Å), forces (kJ/mol/Å, ±0.9) and work on the way back, half of force times distance (kJ/mol), a distorted molecule. Atoms in the order of the SMILES, hydrogens last

# C/C=C/OCN(C)C

atom,x (Å),y (Å),z (Å),x0 (Å),y0 (Å),z0 (Å),Fx (kJ/mol/Å),Fy (kJ/mol/Å),Fz (kJ/mol/Å),work (kJ/mol)
C1,0.071,2.001,3.031,-0.154,2.018,3.158,-1098.1,369.0,399.1,152.0
C2,-0.114,1.126,1.979,0.019,1.052,2.025,326.9,-304.2,-130.0,30.0
C3,-0.477,1.416,0.743,-0.440,1.319,0.799,1068.5,-1883.5,527.5,125.9
O4,-0.261,0.546,-0.369,-0.355,0.546,-0.310,-175.0,224.4,146.9,12.6
C5,0.294,-0.621,-0.051,0.315,-0.714,-0.147,608.5,-155.3,-464.8,35.9
N6,0.273,-1.625,-1.272,0.346,-1.433,-1.367,384.6,502.1,-81.8,66.1
C7,1.028,-0.897,-2.355,1.118,-0.765,-2.402,-80.7,149.2,164.6,2.3
C8,-1.001,-1.769,-1.821,-0.975,-1.812,-1.840,113.0,298.2,-136.9,-3.6
H9,-0.668,1.686,4.147,-0.728,1.576,3.972,165.0,-18.9,-266.0,19.4
H10,-0.570,3.061,3.194,-0.678,2.915,2.828,147.6,-213.4,-176.6,39.9
H11,0.806,2.219,3.576,0.808,2.324,3.570,683.2,85.8,301.5,4.3
H12,0.607,0.242,2.152,0.532,0.124,2.236,-160.4,90.4,-62.8,-2.0
H13,-0.877,2.059,0.475,-0.956,2.246,0.583,-1101.7,1821.2,-715.2,175.2
H14,-0.100,-1.245,0.620,-0.219,-1.294,0.609,-181.3,-137.3,341.8,12.3
H15,1.551,-0.448,0.102,1.335,-0.519,0.191,-328.2,-69.8,7.7,38.3
H16,0.827,0.139,-2.680,0.642,0.156,-2.756,-226.3,-42.2,-26.1,21.6
H17,1.920,-0.497,-2.090,2.105,-0.520,-2.015,349.0,2.1,229.0,40.8
H18,1.342,-1.429,-3.156,1.238,-1.442,-3.247,-8.6,-222.0,-249.8,13.3
H19,-1.529,-0.985,-2.285,-1.573,-0.951,-2.160,-85.7,213.6,86.7,10.9
H20,-0.938,-2.272,-2.667,-0.868,-2.494,-2.682,73.8,-343.3,-339.8,43.2
H21,-1.355,-2.285,-1.111,-1.509,-2.330,-1.044,-473.9,-366.0,445.0,59.6

Sum of the work: 898.0 kJ/mol. Energy above the relaxed shape: 855.4 kJ/mol